# Computed reaction enthalpies from bond strengths (isolated molecules, 298.15 K, bond dissociation enthalpies in kJ/mol, ±2 kJ/mol)

C=C(C=CCCO)c1ccc(C(F)(F)F)cc1 + bromine, BrBr → OCCC=CBr + C=C(Br)c1ccc(C(F)(F)F)cc1; broken C-C in C=C(C=CCCO)c1ccc(C(F)(F)F)cc1 443, Br-Br in bromine, BrBr 192; formed C-Br in OCCC=CBr 336, C-Br in C=C(Br)c1ccc(C(F)(F)F)cc1 300; ΔH 635 - 636 = -1 kJ/mol

C=C(C=CCN)CC + hydrogen fluoride, F → NF + C=C(C=CC)CC; broken N-C in C=C(C=CCN)CC 278, F-H in hydrogen fluoride, F 570; formed N-F in NF 292, C-H in C=C(C=CC)CC 346; ΔH 848 - 638 = 210 kJ/mol

C=C(C=CCO)c1ccccc1 + hydrogen sulfide, S → OCS + C=CC(=C)c1ccccc1; broken C-C in C=C(C=CCO)c1ccccc1 409, S-H in hydrogen sulfide, S 380; formed C-S in OCS 305, C-H in C=CC(=C)c1ccccc1 464; ΔH 789 - 769 = 20 kJ/mol

C=C(C=CCc1ccccc1)C(N)=O + chloromethane, CCl → C=C(C)C(N)=O + ClC=CCc1ccccc1; broken C-C in C=C(C=CCc1ccccc1)C(N)=O 477, C-Cl in chloromethane, CCl 350; formed C-C in C=C(C)C(N)=O 421, C-Cl in ClC=CCc1ccccc1 401; ΔH 827 - 822 = 5 kJ/mol

C=C(C=CCl)CCl + methane, C → chloromethane, CCl + C=CC(=C)CCl; broken Cl-C in C=C(C=CCl)CCl 398, C-H in methane, C 438; formed Cl-C in chloromethane, CCl 350, C-H in C=CC(=C)CCl 466; ΔH 836 - 816 = 20 kJ/mol

C=C(C=CCl)c1ccc(N)cc1 + hydrogen chloride, Cl → chlorine, ClCl + C=CC(=C)c1ccc(N)cc1; broken Cl-C in C=C(C=CCl)c1ccc(N)cc1 399, Cl-H in hydrogen chloride, Cl 431; formed Cl-Cl in chlorine, ClCl 242, C-H in C=CC(=C)c1ccc(N)cc1 465; ΔH 830 - 707 = 123 kJ/mol

C=C(C=CF)C(C)(C)C + hydrogen peroxide, OO → C=C(O)C=CF + tert-butanol, CC(C)(C)O; broken C-C in C=C(C=CF)C(C)(C)C 361, O-O in hydrogen peroxide, OO 210; formed C-O in C=C(O)C=CF 430, C-O in tert-butanol, CC(C)(C)O 402; ΔH 571 - 832 = -261 kJ/mol